Bonds broken and formed, calculated (isolated molecules, 298.15 K, bond dissociation enthalpies in kJ/mol, from a machine-learned potential, ±2 kJ/mol)

N#CCc1cnn[nH]1 + ClCl -> N#CC(Cl)c1cnn[nH]1 + Cl; broken C-H in N#CCc1cnn[nH]1 344.1, Cl-Cl in ClCl 242.0; formed C-Cl in N#CC(Cl)c1cnn[nH]1 243.4, H-Cl in Cl 431.1; ΔH 586.1 - 674.5 = -88.4 kJ/mol

CC#CC=CCC#N + CCl -> CC#CC + N#CCC=CCl; broken C-C in CC#CC=CCC#N 582.0, C-Cl in CCl 349.7; formed C-C in CC#CC 523.6, C-Cl in N#CCC=CCl 398.1; ΔH 931.7 - 921.7 = 10.0 kJ/mol